Bond lengths and angles (computed, isolated molecules, atoms numbered as in the SMILES, hydrogens last):

C#Cc1ccc(Br)cc1:

| bond | length (Å) |
| --- | --- |
| C1#C2 | 1.207 |
| C2-C3 | 1.430 |
| C3:C4 | 1.398 |
| C4:C5 | 1.388 |
| C5:C6 | 1.389 |
| C6-Br7 | 1.887 |
| C6:C8 | 1.389 |
| C8:C9 | 1.388 |
| C9:C3 | 1.398 |

| angle | value (degrees) |
| --- | --- |
| C1-C2-C3 | 179.8 |
| C2-C3-C4 | 120.4 |
| C2-C3-C9 | 120.3 |
| C4-C3-C9 | 119.3 |
| C3-C4-C5 | 120.5 |
| C4-C5-C6 | 119.2 |
| C5-C6-Br7 | 119.4 |
| C5-C6-C8 | 121.3 |
| Br7-C6-C8 | 119.3 |
| C6-C8-C9 | 119.2 |
| C8-C9-C3 | 120.6 |

N[C@H]1CCNC[C@H]1/C=N/c1ccco1:

| bond | length (Å) |
| --- | --- |
| N1-C2 | 1.461 |
| C2-C3 | 1.520 |
| C3-C4 | 1.529 |
| C4-N5 | 1.456 |
| N5-C6 | 1.456 |
| C6-C7 | 1.532 |
| C7-C8 | 1.500 |
| C8=N9 | 1.281 |
| N9-C10 | 1.377 |
| C10:C11 | 1.361 |
| C11:C12 | 1.429 |
| C12:C13 | 1.355 |
| C13:O14 | 1.361 |
| C7-C2 | 1.537 |
| O14:C10 | 1.368 |

| angle | value (degrees) |
| --- | --- |
| N1-C2-C3 | 110.4 |
| N1-C2-C7 | 110.6 |
| C3-C2-C7 | 109.7 |
| C2-C3-C4 | 110.0 |
| C3-C4-N5 | 113.9 |
| C4-N5-C6 | 111.9 |
| N5-C6-C7 | 114.0 |
| C6-C7-C8 | 113.1 |
| C6-C7-C2 | 109.1 |
| C8-C7-C2 | 111.6 |
| C7-C8-N9 | 121.2 |
| C8-N9-C10 | 119.6 |
| N9-C10-C11 | 129.0 |
| N9-C10-O14 | 120.9 |